**Bonds broken and formed (computed, gas phase, 298.15 K, bond dissociation enthalpies in kJ/mol, ±2 kJ/mol)**

NC(=O)C1CC(N)CCC1=O + O (water) -> NC(=O)O + NC1CCC(=O)CC1: ΔH -8 kJ/mol
  broken: C-C in NC(=O)C1CC(N)CCC1=O 335, O-H in O (water) 496
  formed: C-O in NC(=O)O 457, C-H in NC1CCC(=O)CC1 382

NC(=O)C1CC(O)CCC1=O + O (water) -> O=C1CCC(O)CC1O + NC=O (formamide): ΔH 62 kJ/mol
  broken: C-C in NC(=O)C1CC(O)CCC1=O 337, O-H in O (water) 496
  formed: C-O in O=C1CCC(O)CC1O 378, C-H in NC=O (formamide) 393

NC(=O)C1CC(S)CCC1=O + S (hydrogen sulfide) -> O=C1CCC(S)CC1S + NC=O (formamide): ΔH 45 kJ/mol
  broken: C-C in NC(=O)C1CC(S)CCC1=O 333, S-H in S (hydrogen sulfide) 380
  formed: C-S in O=C1CCC(S)CC1S 275, C-H in NC=O (formamide) 393